Computed geometry and vibrations (gas phase, Å, at the energy minimum)

CNN(C)c1nnc(/C=C/C#N)s1, C7H9N5S:

Vibrational wavenumbers, cm⁻¹: 49, 63, 72, 100, 115, 138, 151, 182, 208, 220, 262, 326, 363, 380, 419, 476, 491, 495, 595, 610, 640, 685, 701, 811, 834, 842, 948, 983, 1018, 1070, 1117, 1144, 1151, 1169, 1210, 1268, 1278, 1284, 1316, 1360, 1440, 1458, 1474, 1481, 1494, 1498, 1509, 1525, 1589, 1669, 2272, 3012, 3020, 3107, 3120, 3148, 3173, 3183, 3198, 3445
Zero-point energy: 103.4 kcal/mol
Entropy at 298.15 K (vibrations below 60 cm^-1 counted as 60): 487.1 J/(mol K)
Rotational constants (GHz): 2.026, 0.310, 0.272

22
C7H9N5S
C -2.001 1.379 -2.484
N -0.760 0.784 -2.007
N -0.980 -0.473 -1.413
C -1.165 -1.617 -2.293
C -0.246 -0.668 -0.277
N -0.045 -1.838 0.269
N 0.651 -1.737 1.437
C 0.970 -0.508 1.740
C 1.719 -0.206 2.939
C 2.068 1.032 3.325
C 2.815 1.261 4.518
N 3.425 1.466 5.482
S 0.439 0.672 0.578
H -1.753 2.317 -2.976
H -2.550 0.749 -3.188
H -2.637 1.588 -1.629
H -0.099 0.674 -2.773
H -1.418 -2.482 -1.690
H -1.977 -1.402 -2.981
H -0.251 -1.834 -2.855
H 1.993 -1.068 3.532
H 1.800 1.908 2.748

CNN(C)c1nnc(/C=C\C#N)s1, C7H9N5S:

Vibrational wavenumbers, cm⁻¹: 40, 65, 83, 89, 115, 140, 156, 188, 211, 261, 280, 332, 370, 383, 410, 470, 528, 556, 622, 634, 646, 681, 737, 767, 804, 837, 946, 953, 988, 1071, 1129, 1144, 1154, 1169, 1190, 1210, 1276, 1291, 1361, 1393, 1439, 1458, 1467, 1475, 1494, 1498, 1509, 1524, 1586, 1656, 2265, 3010, 3017, 3107, 3118, 3149, 3172, 3193, 3215, 3449
Zero-point energy: 103.6 kcal/mol
Entropy at 298.15 K (vibrations below 60 cm^-1 counted as 60): 481.8 J/(mol K)
Rotational constants (GHz): 1.357, 0.455, 0.347

22
C7H9N5S
C 0.166 2.585 -2.049
N -0.563 1.598 -1.266
N -0.197 1.636 0.092
C -0.772 2.681 0.923
C -0.055 0.395 0.648
N -0.010 0.182 1.939
N 0.218 -1.128 2.220
C 0.327 -1.877 1.151
C 0.563 -3.293 1.310
C 0.699 -4.232 0.357
C 0.627 -3.966 -1.042
N 0.570 -3.767 -2.183
S 0.142 -1.006 -0.344
H 1.221 2.326 -2.038
H 0.049 3.610 -1.688
H -0.197 2.533 -3.073
H -1.565 1.748 -1.342
H -0.325 2.627 1.910
H -0.552 3.647 0.475
H -1.855 2.558 1.019
H 0.634 -3.594 2.346
H 0.874 -5.261 0.636

CNN([C@@]1(Br)CSCO1)[Si](C)(C)C, C7H17BrN2OSSi:

Vibrational wavenumbers, cm⁻¹: 23, 57, 60, 93, 134, 140, 151, 156, 170, 177, 186, 193, 205, 226, 232, 240, 241, 267, 294, 354, 373, 399, 485, 558, 580, 641, 684, 692, 705, 725, 768, 777, 779, 815, 833, 865, 869, 876, 922, 939, 975, 991, 1102, 1134, 1158, 1174, 1199, 1229, 1238, 1252, 1288, 1290, 1297, 1351, 1381, 1448, 1452, 1458, 1464, 1464, 1473, 1476, 1486, 1493, 1495, 1502, 1531, 3030, 3032, 3033, 3042, 3079, 3087, 3106, 3110, 3116, 3119, 3130, 3131, 3131, 3136, 3162, 3176, 3461
Zero-point energy: 152.6 kcal/mol
Entropy at 298.15 K (vibrations below 60 cm^-1 counted as 60): 562.1 J/(mol K)
Rotational constants (GHz): 0.632, 0.363, 0.343

30
C7H17BrN2OSSi
C 1.172 -0.112 2.506
N 0.085 0.404 1.681
N 0.108 -0.109 0.342
C -0.594 -1.267 0.140
Br -2.737 -0.812 0.392
C -0.535 -1.896 -1.246
S -0.867 -3.660 -0.993
C -1.011 -3.416 0.806
O -0.356 -2.200 1.106
Si 0.254 1.334 -0.690
C 0.340 0.874 -2.495
C -1.179 2.480 -0.413
C 1.862 2.128 -0.202
H 2.118 0.218 2.081
H 1.068 0.333 3.494
H 1.180 -1.197 2.593
H -0.824 0.173 2.073
H 0.470 -1.773 -1.643
H -1.266 -1.458 -1.913
H -2.057 -3.349 1.098
H -0.491 -4.205 1.339
H 0.536 1.795 -3.050
H -0.593 0.462 -2.880
H 1.149 0.181 -2.723
H -2.115 2.030 -0.743
H -1.278 2.735 0.641
H -1.024 3.403 -0.976
H 2.033 3.018 -0.811
H 1.850 2.432 0.843
H 2.703 1.452 -0.358